# Enthalpies of isomers, calculated (gas phase, 298.15 K, machine-learned potential, ±1.1 kJ/mol)

## C16H23N5

isomer,enthalpy above the lowest of these (kJ/mol)
C[C@@H](c1ccn[nH]1)[C@@H]1NCCCN1CNc1ccccc1,0
C[C@@H](c1ccn[nH]1)[C@H]1NCCCN1CNc1ccccc1,4

## C6H8F2O2

isomer,enthalpy above the lowest of these (kJ/mol)
CC(=O)/C=C(\O)CC(F)F,0
CC(=O)/C=C(/O)CC(F)F,39

## C11H17F3O3

isomer,enthalpy above the lowest of these (kJ/mol)
CCO[C@@]12CCCC[C@@H](O)[C@@H]1[C@@H]2OC(F)(F)F,0
CCO[C@@]12CCCC[C@@H](O)[C@@H]1[C@H]2OC(F)(F)F,10
CCO[C@@]12CCCC[C@H](O)[C@@H]1[C@H]2OC(F)(F)F,13
CCO[C@@]12CCCC[C@@H](O)[C@H]1[C@@H]2OC(F)(F)F,42